# Proton affinities, calculated (isolated molecules, 298.15 K, machine-learned potential, ±0.6 kcal/mol)

## COC(=O)C1CCN(SC)CC1

ion formed	atom	proton affinity (kcal/mol)
COC(=O)C1CC[NH+](SC)CC1	N	226.3
COC(=O)C1CCN([SH+]C)CC1	S	204.8

## COC(=O)C1CCN([N+](=O)[O-])CC1

ion formed	atom	proton affinity (kcal/mol)
COC(=[OH+])C1CCN([N+](=O)[O-])CC1	O	193.4
C[OH+]C(=O)C1CCN([N+](=O)[O-])CC1	O	175.3

## COC(=O)N1CCC(Br)CC1

ion formed	atom	proton affinity (kcal/mol)
COC(=[OH+])N1CCC(Br)CC1	O	209.8
C[OH+]C(=O)N1CCC(Br)CC1	O	183.0

## COC(=O)N1CCC(C(=O)O)CC1

ion formed	atom	proton affinity (kcal/mol)
COC(=[OH+])N1CCC(C(=O)O)CC1	O	211.3
C[OH+]C(=O)N1CCC(C(=O)O)CC1	O	190.9

## COC(=O)N1CCC(C(C)=O)CC1

ion formed	atom	proton affinity (kcal/mol)
COC(=[OH+])N1CCC(C(C)=O)CC1	O	215.2
C[OH+]C(=O)N1CCC(C(C)=O)CC1	O	197.8

## COC(=O)N1CCC(C(C)C)CC1

ion formed	atom	proton affinity (kcal/mol)
COC(=[OH+])N1CCC(C(C)C)CC1	O	214.2
C[OH+]C(=O)N1CCC(C(C)C)CC1	O	186.5

## COC(=O)N1CCC(C(F)(F)F)CC1

ion formed	atom	proton affinity (kcal/mol)
COC(=[OH+])N1CCC(C(F)(F)F)CC1	O	206.6
C[OH+]C(=O)N1CCC(C(F)(F)F)CC1	O	179.9